Computed reaction enthalpies from bond strengths (gas phase, 298.15 K, bond dissociation enthalpies in kcal/mol, ±0.5 kcal/mol):

C#CCC1COCO1 + Cl → ClC1COCO1 + C#CC: ΔH 5.3 kcal/mol
  broken: C-C in C#CCC1COCO1 76.8, Cl-H in Cl 103.0
  formed: C-Cl in ClC1COCO1 83.0, C-H in C#CC 91.5